# Conformers of C#C[C@@H]1C[C@@H](/C=C\c2ccccc2)C[C@@H]2C[C@@H](C(C)C)OC[C@@H]21 (computed, isolated molecules, atoms numbered as in the SMILES, hydrogens last, ±0.1 kcal/mol)

conformer: shape | ΔE (kcal/mol)
- 1: C4-C5-C6-C7 -131°; C6-C7-C8-C9 141°; C16-C17-C18-C19 -57°; C2 on C3 equatorial; C6 on C5 axial; C16 on C15 equatorial; C22 on C23 axial; C14 on C15 axial; C18 on C17 equatorial; C3 on C23 equatorial | 0.00
- 2: C4-C5-C6-C7 178°; C6-C7-C8-C9 -136°; C16-C17-C18-C19 -57°; C2 on C3 equatorial; C6 on C5 axial; C16 on C15 equatorial; C22 on C23 axial; C14 on C15 axial; C18 on C17 equatorial; C3 on C23 equatorial | 0.80
- 3: C4-C5-C6-C7 -162°; C6-C7-C8-C9 -179°; C16-C17-C18-C19 180°; C2 on C3 equatorial; C6 on C5 axial; C16 on C15 equatorial; C22 on C23 axial; C14 on C15 axial; C18 on C17 equatorial; C3 on C23 equatorial | 0.89
- 4: C4-C5-C6-C7 -62°; C6-C7-C8-C9 126°; C16-C17-C18-C19 178°; C2 on C3 equatorial; C6 on C5 axial; C16 on C15 equatorial; C22 on C23 axial; C14 on C15 axial; C18 on C17 equatorial; C3 on C23 equatorial | 0.98
- 5: C4-C5-C6-C7 160°; C6-C7-C8-C9 62°; C16-C17-C18-C19 179°; C2 on C3 equatorial; C6 on C5 axial; C16 on C15 equatorial; C22 on C23 axial; C14 on C15 axial; C18 on C17 equatorial; C3 on C23 equatorial | 1.21